Bond dissociation enthalpies, computed (gas phase, 298.15 K, ±0.019 eV)

C=CC(C)=C=O:

| bond | radicals formed | bond dissociation enthalpy (eV) |
| --- | --- | --- |
| C-C | vinyl radical, [CH]=C + C[C]=C=O | 4.534 |
| C-C | C=C[C]=C=O + methyl radical, [CH3] | 3.732 |
| C-H | [CH]=CC(C)=C=O + hydrogen atom, [H] | 4.860 |
| C-H | C=[C]C(C)=C=O + hydrogen atom, [H] | 4.595 |
| C-H | [CH2]C(=C=O)C=C + hydrogen atom, [H] | 4.015 |

Oc1cccnn1:

| bond | radicals formed | bond dissociation enthalpy (eV) |
| --- | --- | --- |
| C-O | hydroxyl radical, [OH] + [c]1cccnn1 | 5.017 |
| O-H | [O]c1cccnn1 + hydrogen atom, [H] | 4.345 |
| C-H | Oc1[c]ccnn1 + hydrogen atom, [H] | 4.897 |
| C-H | Oc1c[c]cnn1 + hydrogen atom, [H] | 4.856 |
| C-H | Oc1cc[c]nn1 + hydrogen atom, [H] | 4.764 |